Vibrations, calculated (gas phase, harmonic)

O=C(/C=C\[C@@H](O)CCO)[C@@H]1CO1, C8H12O4:

Frequencies (harmonic, cm-1): 27, 56, 62, 102, 140, 150, 202, 221, 253, 273, 302, 360, 399, 424, 464, 492, 525, 586, 680, 728, 792, 827, 851, 882, 902, 918, 969, 978, 1006, 1027, 1090, 1098, 1122, 1126, 1161, 1171, 1205, 1226, 1243, 1250, 1263, 1291, 1326, 1341, 1385, 1397, 1445, 1450, 1462, 1476, 1526, 1531, 1663, 1734, 3021, 3054, 3069, 3097, 3115, 3116, 3151, 3173, 3195, 3216, 3776, 3864
Zero-point energy: 123.6 kcal/mol
Entropy at 298.15 K (vibrations below 60 cm^-1 counted as 60): 467.2 J/(mol K)
Rotational constants (GHz): 2.138, 0.413, 0.410

CC(=O)Oc1cocc1-c1ccccc1, C12H10O3:

Frequencies (harmonic, cm-1): 37, 43, 68, 73, 97, 118, 184, 239, 290, 320, 366, 391, 411, 481, 529, 598, 607, 609, 626, 674, 683, 707, 760, 776, 784, 813, 858, 891, 928, 932, 988, 1005, 1010, 1020, 1042, 1061, 1071, 1080, 1100, 1173, 1196, 1202, 1246, 1250, 1269, 1309, 1337, 1355, 1409, 1421, 1480, 1484, 1488, 1527, 1590, 1622, 1644, 1666, 1817, 3067, 3142, 3179, 3185, 3185, 3195, 3204, 3211, 3283, 3342
Zero-point energy: 121.2 kcal/mol
Entropy at 298.15 K (vibrations below 60 cm^-1 counted as 60): 478.5 J/(mol K)
Rotational constants (GHz): 0.981, 0.419, 0.304

CC(=O)[C@@H](O)/C=C/CC#N, C7H9NO2:

Frequencies (harmonic, cm-1): 44, 65, 75, 125, 129, 202, 212, 277, 335, 356, 362, 418, 486, 527, 587, 641, 716, 787, 835, 872, 968, 982, 987, 1008, 1043, 1060, 1174, 1219, 1240, 1268, 1278, 1337, 1360, 1368, 1401, 1427, 1473, 1475, 1486, 1728, 1774, 2301, 2969, 3050, 3053, 3090, 3122, 3163, 3168, 3197, 3694
Zero-point energy: 94.2 kcal/mol
Entropy at 298.15 K (vibrations below 60 cm^-1 counted as 60): 433.4 J/(mol K)
Rotational constants (GHz): 2.281, 0.716, 0.586

CC(=O)N[C@@H]1CCC=C1C(C)=O, C9H13NO2:

Frequencies (harmonic, cm-1): 29, 58, 72, 80, 110, 129, 183, 189, 202, 279, 317, 377, 439, 472, 502, 534, 612, 628, 643, 674, 753, 779, 841, 867, 911, 942, 970, 988, 1007, 1036, 1048, 1060, 1066, 1105, 1128, 1204, 1237, 1271, 1284, 1298, 1336, 1339, 1372, 1390, 1405, 1414, 1466, 1476, 1481, 1486, 1492, 1495, 1554, 1674, 1718, 1742, 3049, 3053, 3058, 3067, 3089, 3099, 3122, 3140, 3144, 3147, 3164, 3192, 3640
Zero-point energy: 131.7 kcal/mol
Entropy at 298.15 K (vibrations below 60 cm^-1 counted as 60): 469.1 J/(mol K)
Rotational constants (GHz): 1.191, 0.832, 0.619

NC[C@@H]1CCc2ccc(S[C@@H]3CC[C@@H]4CCCC[C@@H]4C3)nc21, C19H28N2S:

Frequencies (harmonic, cm-1): 21, 30, 42, 67, 89, 93, 129, 149, 157, 175, 189, 211, 236, 264, 278, 298, 302, 324, 334, 364, 375, 400, 408, 425, 444, 460, 473, 492, 535, 553, 590, 594, 618, 656, 687, 756, 763, 769, 785, 826, 829, 839, 843, 858, 860, 872, 890, 899, 904, 909, 957, 969, 976, 986, 996, 1000, 1003, 1004, 1015, 1064, 1065, 1085, 1095, 1102, 1110, 1122, 1133, 1144, 1151, 1163, 1167, 1173, 1191, 1204, 1214, 1220, 1237, 1253, 1258, 1268, 1280, 1290, 1294, 1297, 1304, 1321, 1329, 1341, 1345, 1352, 1361, 1364, 1372, 1378, 1381, 1385, 1392, 1394, 1404, 1406, 1413, 1440, 1466, 1479, 1488, 1489, 1489, 1491, 1496, 1498, 1503, 1505, 1511, 1610, 1630, 1658, 2990, 2999, 3000, 3014, 3016, 3021, 3023, 3027, 3031, 3032, 3043, 3045, 3047, 3061, 3064, 3066, 3067, 3072, 3079, 3086, 3091, 3092, 3105, 3110, 3179, 3199, 3500, 3588
Zero-point energy: 279.0 kcal/mol
Entropy at 298.15 K (vibrations below 60 cm^-1 counted as 60): 604.3 J/(mol K)
Rotational constants (GHz): 0.459, 0.160, 0.131

NC[C@@H]1CCc2ccc(S[C@@H]3CC[C@@H]4CCCC[C@H]4C3)nc21, C19H28N2S:

Frequencies (harmonic, cm-1): 20, 22, 41, 66, 68, 108, 126, 137, 149, 166, 185, 216, 229, 254, 292, 318, 319, 326, 337, 354, 372, 387, 410, 430, 440, 449, 471, 495, 523, 551, 559, 586, 603, 640, 674, 708, 762, 770, 787, 826, 827, 844, 850, 858, 887, 894, 896, 902, 922, 930, 946, 970, 976, 988, 1000, 1002, 1018, 1049, 1061, 1076, 1084, 1092, 1108, 1112, 1114, 1116, 1130, 1146, 1152, 1156, 1179, 1188, 1191, 1197, 1209, 1222, 1228, 1256, 1260, 1266, 1272, 1281, 1287, 1297, 1316, 1324, 1330, 1338, 1344, 1349, 1359, 1360, 1371, 1378, 1382, 1384, 1386, 1393, 1400, 1406, 1412, 1437, 1465, 1486, 1488, 1490, 1490, 1493, 1496, 1500, 1504, 1504, 1506, 1611, 1629, 1666, 2979, 2991, 2993, 3007, 3011, 3016, 3020, 3023, 3028, 3031, 3031, 3033, 3038, 3060, 3063, 3071, 3073, 3076, 3077, 3078, 3087, 3092, 3096, 3109, 3180, 3200, 3485, 3570
Zero-point energy: 279.0 kcal/mol
Entropy at 298.15 K (vibrations below 60 cm^-1 counted as 60): 607.8 J/(mol K)
Rotational constants (GHz): 0.483, 0.138, 0.126